**Reaction enthalpies from bond strengths (calculated, isolated molecules, 298.15 K, bond dissociation enthalpies in kcal/mol, machine-learned potential, ±0.5 kcal/mol)**

CCCC(=N)OCS + water (O) → OCS + CCCC(=N)O: ΔH 3.7 kcal/mol
  broken: C-O in CCCC(=N)OCS 74.4, O-H in water (O) 118.6
  formed: C-O in OCS 89.1, O-H in CCCC(=N)O 100.2

CCCOC(C)=N + chlorine (ClCl) → chloromethane (CCl) + CC(=N)OCCCl: ΔH -20.1 kcal/mol
  broken: C-C in CCCOC(C)=N 90.4, Cl-Cl in chlorine (ClCl) 57.8
  formed: C-Cl in chloromethane (CCl) 83.6, C-Cl in CC(=N)OCCCl 84.7